Geometry of [N-]=[N+]=CC(=O)CCCO, C5H8N2O2 (computed, isolated molecules, Å, at the energy minimum)

17
[N-]=[N+]=CC(=O)CCCO C5H8N2O2
H 1.07 -2.53 1.48
C 0.70 0.06 -0.83
C 1.22 -0.69 0.41
H 0.26 2.80 -0.51
C -0.60 2.16 -0.46
O -0.79 -1.79 1.32
N -2.78 3.16 -0.01
C -0.64 0.73 -0.61
H 2.26 -0.94 0.22
O -1.69 0.10 -0.55
H 0.42 -2.60 -0.16
H 1.43 0.80 -1.14
N -1.76 2.74 -0.22
C 0.48 -1.98 0.74
H 1.20 -0.03 1.28
H 0.57 -0.65 -1.65
H -1.34 -1.34 0.67

Rotational constants (GHz): 3.432, 0.891, 0.781